Computed bond dissociation enthalpy by substituent (gas phase, 298.15 K, ±0.5 kcal/mol)

substituent: molecule, product, bond dissociation enthalpy (kcal/mol)
isopropyl: CC(C)CNC(=O)C(N)C#N, CC(C)CNC(=O)C([NH])C#N + [H], 102.3
cyclobutyl: N#CC(N)C(=O)NCC1CCC1, N#CC([NH])C(=O)NCC1CCC1 + [H], 102.3
ethyl: CCCNC(=O)C(N)C#N, CCCNC(=O)C([NH])C#N + [H], 102.4
amino: N#CC(N)C(=O)NCN, N#CC([NH])C(=O)NCN + [H], 102.4
cyclopropyl: N#CC(N)C(=O)NCC1CC1, N#CC([NH])C(=O)NCC1CC1 + [H], 102.4
acetoxy: CC(=O)OCNC(=O)C(N)C#N, CC(=O)OCNC(=O)C([NH])C#N + [H], 102.4
phenyl: N#CC(N)C(=O)NCc1ccccc1, N#CC([NH])C(=O)NCc1ccccc1 + [H], 102.5
ethynyl: C#CCNC(=O)C(N)C#N, C#CCNC(=O)C([NH])C#N + [H], 102.7
chloro: N#CC(N)C(=O)NCCl, N#CC([NH])C(=O)NCCl + [H], 102.7
bromo: N#CC(N)C(=O)NCBr, N#CC([NH])C(=O)NCBr + [H], 102.8
trifluoromethyl: N#CC(N)C(=O)NCC(F)(F)F, N#CC([NH])C(=O)NCC(F)(F)F + [H], 102.8
hydroxy: N#CC(N)C(=O)NCO, N#CC([NH])C(=O)NCO + [H], 102.8

cyclopropyl: COC(=O)c1ccc(C2CC2)nn1, COC(=O)c1c[c]c(C2CC2)nn1 + [H], 111.4
aminomethyl: COC(=O)c1ccc(CN)nn1, COC(=O)c1c[c]c(CN)nn1 + [H], 111.6
hydroxymethyl: COC(=O)c1ccc(CO)nn1, COC(=O)c1c[c]c(CO)nn1 + [H], 111.9
acetoxy: COC(=O)c1ccc(OC(C)=O)nn1, COC(=O)c1c[c]c(OC(C)=O)nn1 + [H], 112.7
bromo: COC(=O)c1ccc(Br)nn1, COC(=O)c1c[c]c(Br)nn1 + [H], 113.0
methoxy: COC(=O)c1ccc(OC)nn1, COC(=O)c1c[c]c(OC)nn1 + [H], 113.2
trifluoromethyl: COC(=O)c1ccc(C(F)(F)F)nn1, COC(=O)c1c[c]c(C(F)(F)F)nn1 + [H], 113.2
fluoro: COC(=O)c1ccc(F)nn1, COC(=O)c1c[c]c(F)nn1 + [H], 113.7
methoxycarbonyl: COC(=O)c1ccc(C(=O)OC)nn1, COC(=O)c1[c]cc(C(=O)OC)nn1 + [H], 113.9
formyl: COC(=O)c1ccc(C=O)nn1, COC(=O)c1c[c]c(C=O)nn1 + [H], 114.0
methylsulfonyl: COC(=O)c1ccc(S(C)(=O)=O)nn1, COC(=O)c1c[c]c(S(C)(=O)=O)nn1 + [H], 114.5
carboxy: COC(=O)c1ccc(C(=O)O)nn1, COC(=O)c1c[c]c(C(=O)O)nn1 + [H], 115.0

propynyl: CC#CCC(=O)CCC#N, CC#C[CH]C(=O)CCC#N + [H], 82.3
4-fluorophenyl: N#CCCC(=O)Cc1ccc(F)cc1, N#CCCC(=O)[CH]c1ccc(F)cc1 + [H], 83.1
4-(trifluoromethyl)phenyl: N#CCCC(=O)Cc1ccc(C(F)(F)F)cc1, N#CCCC(=O)[CH]c1ccc(C(F)(F)F)cc1 + [H], 84.1
methyl: CCC(=O)CCC#N, C[CH]C(=O)CCC#N + [H], 91.2
methylsulfinyl: CS(=O)CC(=O)CCC#N, CS(=O)[CH]C(=O)CCC#N + [H], 95.4
trimethylsilyl: C[Si](C)(C)CC(=O)CCC#N, C[Si](C)(C)[CH]C(=O)CCC#N + [H], 95.4
H: CC(=O)CCC#N, [CH2]C(=O)CCC#N + [H], 96.4